Calculated positions (Å) and forces (eV/Å, ±0.009), distorted molecules. Atoms in the order of the SMILES, hydrogens last

**[N-]=[N+]=NC(=O)CCC[N+](=O)[O-]**

Energy above the relaxed shape: 0.369 eV

N1: at (1.274, 1.471, -4.094); force (-0.014, 0.290, -0.931)
N2: at (1.321, 1.439, -2.981); force (-0.108, -0.666, 1.544)
N3: at (1.472, 1.325, -1.733); force (-0.648, 0.291, 0.172)
C4: at (0.239, 0.969, -1.070); force (-1.027, -0.789, -1.774)
O5: at (-0.794, 0.694, -1.669); force (1.114, 0.543, 0.378)
C6: at (0.354, 0.872, 0.400); force (3.154, 0.952, 0.221)
C7: at (-0.790, 0.263, 1.100); force (-1.772, 0.269, 1.258)
C8: at (-1.057, -1.206, 0.796); force (2.226, 1.341, -1.919)
N9: at (0.154, -1.964, 1.152); force (1.815, -0.925, 0.480)
O10: at (0.981, -2.243, 0.246); force (-1.502, 0.469, 1.502)
O11: at (0.327, -2.199, 2.367); force (-0.194, 0.214, -1.720)
H12: at (1.336, 0.328, 0.592); force (-1.122, 0.524, -0.082)
H13: at (0.580, 1.919, 0.745); force (-0.367, -0.909, -0.056)
H14: at (-1.731, 0.805, 0.839); force (0.686, -0.370, 0.213)
H15: at (-0.643, 0.366, 2.199); force (-0.120, -0.037, -0.713)
H16: at (-1.207, -1.332, -0.267); force (-0.068, -0.168, -0.149)
H17: at (-1.835, -1.566, 1.343); force (-2.057, -1.028, 1.575)

**N=C(C=O)CN**

Energy above the relaxed shape: 1.267 eV

N1: at (-0.211, -1.647, 0.327); force (2.256, -9.698, 0.076)
C2: at (-0.519, -0.522, 0.344); force (0.237, 9.740, -1.864)
C3: at (-1.811, -0.043, 0.856); force (0.468, -2.851, 0.395)
O4: at (-2.148, 1.085, 0.820); force (-1.005, 2.185, 0.071)
C5: at (0.286, 0.639, -0.310); force (2.814, -0.836, 1.017)
N6: at (1.723, 0.143, -0.645); force (-6.994, -1.066, -2.423)
H7: at (0.678, -1.970, -0.132); force (-0.989, 1.192, 0.535)
H8: at (-2.357, -0.918, 1.214); force (-0.980, 0.088, 0.453)
H9: at (0.378, 1.500, 0.360); force (-0.359, -0.244, 0.089)
H10: at (-0.235, 1.010, -1.181); force (0.142, -0.179, -0.439)
H11: at (2.026, 0.600, -1.427); force (1.118, 1.268, -2.143)
H12: at (2.339, 0.145, 0.034); force (3.292, 0.402, 4.234)